Acidities of CSC1COC(C=O)C1, computed (isolated molecules, 298.15 K, ±0.02 eV):

ion formed	atom	deprotonation enthalpy (eV)
CSC1CO[C-](C=O)C1	C	15.755